Calculated enthalpies of homolysis (isolated molecules, 298.15 K, some bonds left out, machine-learned potential, ±2 kJ/mol):

C#Cc1ccnc(N)c1:

bond: radicals formed | enthalpy of homolysis (kJ/mol)
C-C: [C]#C + Nc1c[c]ccn1 | 580.0
C-H: [C]#Cc1ccnc(N)c1 + hydrogen atom, [H] | 554.5
C-H: C#Cc1[c]cnc(N)c1 + hydrogen atom, [H] | 484.5
C-H: C#Cc1[c]c(N)ncc1 + hydrogen atom, [H] | 477.8
C-H: C#Cc1c[c]nc(N)c1 + hydrogen atom, [H] | 451.0
C-N: C#Cc1c[c]ncc1 + amino radical, [NH2] | 441.4
N-H: C#Cc1ccnc([NH])c1 + hydrogen atom, [H] | 400.3

C#Cc1ccnc(OC)c1:

C-C: [C]#C + COc1c[c]ccn1 | 580.2
C-H: [C]#Cc1ccnc(OC)c1 + hydrogen atom, [H] | 559.7
C-H: C#Cc1[c]c(OC)ncc1 + hydrogen atom, [H] | 485.1
C-H: C#Cc1[c]cnc(OC)c1 + hydrogen atom, [H] | 484.8
C-H: C#Cc1c[c]nc(OC)c1 + hydrogen atom, [H] | 453.2
C-O: C#Cc1c[c]ncc1 + methoxy radical, C[O] | 438.2
C-H: C#Cc1ccnc(O[CH2])c1 + hydrogen atom, [H] | 412.2
C-O: C#Cc1ccnc([O])c1 + methyl radical, [CH3] | 311.6

C#Cc1ccnc(S(C)(=O)=O)c1:

C-C: [C]#C + CS(=O)(=O)c1c[c]ccn1 | 579.1
C-H: [C]#Cc1ccnc(S(C)(=O)=O)c1 + hydrogen atom, [H] | 561.3
C-H: C#Cc1[c]c(S(C)(=O)=O)ncc1 + hydrogen atom, [H] | 490.0
C-H: C#Cc1[c]cnc(S(C)(=O)=O)c1 + hydrogen atom, [H] | 481.9
C-H: C#Cc1c[c]nc(S(C)(=O)=O)c1 + hydrogen atom, [H] | 455.7
C-H: C#Cc1ccnc(S([CH2])(=O)=O)c1 + hydrogen atom, [H] | 438.4
C-S: C#Cc1c[c]ncc1 + C[S](=O)=O | 319.1
C-S: C#Cc1ccnc([S](=O)=O)c1 + methyl radical, [CH3] | 306.5

C#Cc1ccnc(S)c1:

C-C: [C]#C + Sc1c[c]ccn1 | 579.4
C-H: [C]#Cc1ccnc(S)c1 + hydrogen atom, [H] | 560.2
C-H: C#Cc1[c]cnc(S)c1 + hydrogen atom, [H] | 482.9
C-H: C#Cc1[c]c(S)ncc1 + hydrogen atom, [H] | 480.4
C-H: C#Cc1c[c]nc(S)c1 + hydrogen atom, [H] | 452.7
S-H: C#Cc1ccnc([S])c1 + hydrogen atom, [H] | 362.2
C-S: C#Cc1c[c]ncc1 + sulfanyl radical, [SH] | 356.2

C=Cc1cc(C(C)=O)ccn1:

C-H: C=Cc1cc(C(C)=O)[c]cn1 + hydrogen atom, [H] | 472.7
C-C: vinyl radical, [CH]=C + CC(=O)c1c[c]ncc1 | 472.0
C-H: C=Cc1[c]c(C(C)=O)ccn1 + hydrogen atom, [H] | 468.4
C-H: [CH]=Cc1cc(C(C)=O)ccn1 + hydrogen atom, [H] | 465.5
C-H: C=Cc1cc(C(C)=O)c[c]n1 + hydrogen atom, [H] | 447.5
C-H: [CH2]C(=O)c1ccnc(C=C)c1 + hydrogen atom, [H] | 403.5
C-C: C=Cc1c[c]ccn1 + acetyl radical, C[C]=O | 401.9
C-C: C=Cc1cc([C]=O)ccn1 + methyl radical, [CH3] | 359.9

C=Cc1cc(C(C)C)ccn1:

C-H: C=Cc1cc(C(C)C)[c]cn1 + hydrogen atom, [H] | 472.9
C-H: [CH]=Cc1cc(C(C)C)ccn1 + hydrogen atom, [H] | 470.1
C-C: vinyl radical, [CH]=C + CC(C)c1c[c]ncc1 | 470.1
C-H: C=Cc1[c]c(C(C)C)ccn1 + hydrogen atom, [H] | 469.9
C-H: C=[C]c1cc(C(C)C)ccn1 + hydrogen atom, [H] | 462.0
C-H: C=Cc1cc(C(C)C)c[c]n1 + hydrogen atom, [H] | 446.0
C-H: [CH2]C(C)c1ccnc(C=C)c1 + hydrogen atom, [H] | 425.4
C-C: C=Cc1c[c]ccn1 + isopropyl radical, C[CH]C | 422.3
C-H: C=Cc1cc([C](C)C)ccn1 + hydrogen atom, [H] | 363.3
C-C: C=Cc1cc([CH]C)ccn1 + methyl radical, [CH3] | 326.0

C=Cc1cc(C)ccn1:

C-H: C=Cc1cc(C)[c]cn1 + hydrogen atom, [H] | 475.3
C-H: C=Cc1[c]c(C)ccn1 + hydrogen atom, [H] | 471.7
C-C: vinyl radical, [CH]=C + Cc1c[c]ncc1 | 470.5
C-H: [CH]=Cc1cc(C)ccn1 + hydrogen atom, [H] | 465.8
C-H: C=Cc1cc(C)c[c]n1 + hydrogen atom, [H] | 446.5
C-H: C=[C]c1cc(C)ccn1 + hydrogen atom, [H] | 444.5
C-C: C=Cc1c[c]ccn1 + methyl radical, [CH3] | 432.7
C-H: [CH2]c1ccnc(C=C)c1 + hydrogen atom, [H] | 379.7

C=Cc1cc(C2CC2)ccn1:

C-H: C=Cc1cc(C2CC2)[c]cn1 + hydrogen atom, [H] | 473.3
C-C: C=Cc1c[c]ccn1 + [CH]1CC1 | 473.0
C-C: vinyl radical, [CH]=C + [c]1cc(C2CC2)ccn1 | 470.5
C-H: C=Cc1[c]c(C2CC2)ccn1 + hydrogen atom, [H] | 470.3
C-H: [CH]=Cc1cc(C2CC2)ccn1 + hydrogen atom, [H] | 465.7
C-H: C=Cc1cc(C2[CH]C2)ccn1 + hydrogen atom, [H] | 453.8
C-H: C=Cc1cc(C2CC2)c[c]n1 + hydrogen atom, [H] | 446.5
C-H: C=[C]c1cc(C2CC2)ccn1 + hydrogen atom, [H] | 445.7
C-H: C=Cc1cc([C]2CC2)ccn1 + hydrogen atom, [H] | 413.0